Car of single atoms of Be and O, Be13O13, calculated

Start (Å):
O (-5.10, 0.06, 0.14); Be (-3.53, 0.11, 0.05); Be (-1.94, 0.18, 0.03); Be (-0.47, -0.05, 0.14); O (0.90, -0.07, -0.00); O (2.43, 0.06, 0.02); O (3.82, 0.03, -0.00); O (5.02, 0.29, -0.06); O (4.93, 1.72, 0.08); Be (3.72, 1.97, 0.01); O (2.48, 2.15, 0.04); Be (1.66, 3.37, -0.03); O (0.65, 4.09, 0.02); Be (-0.88, 4.06, -0.02); Be (-2.10, 3.65, -0.00); O (-2.83, 2.54, 0.03); Be (-4.01, 2.02, 0.08); Be (-4.95, 1.49, 0.03); O (-1.66, -1.55, 0.12); Be (-4.38, -1.43, -0.01); O (-3.66, -2.75, -0.05); Be (-2.37, -2.73, 0.10); Be (4.40, -1.52, -0.05); O (1.71, -1.52, -0.09); O (2.27, -2.89, 0.04); Be (3.66, -2.78, 0.04)

Relaxed: Be11O12 and Be2O
Energy released: 1246 kcal/mol, ±2%

Heated to 2200 K, 1.5 ps at each temperature: Be13O11 and O2


Ladder of single atoms of S and Zn, Zn9S8

Start (Å):
Zn 0.05 0.01 0.02
Zn 0.03 2.01 0.02
S 0.00 3.97 -0.04
S -0.03 5.99 -0.03
S -0.01 7.88 0.08
Zn -0.05 10.02 0.02
Zn 0.04 11.92 0.03
S 4.18 0.04 -0.02
Zn 4.18 2.05 -0.02
Zn 4.14 4.00 -0.05
S 4.20 5.86 -0.01
Zn 4.21 7.91 0.11
Zn 4.17 9.85 -0.06
Zn 4.10 11.91 0.02
S 2.06 2.21 -0.01
S 2.11 6.28 0.02
S 2.07 10.06 -0.07

Relaxed: Zn9S8
Energy released: 1872 kJ/mol, ±2%

Relaxed positions (Å):
Zn 1.39 1.15 -0.49
Zn 1.08 3.52 0.09
S 1.64 5.55 -0.61
S 1.01 6.60 1.07
S -0.89 7.28 0.64
Zn -0.18 9.00 -0.51
Zn -2.73 10.24 -0.66
S 1.85 0.75 1.98
Zn 3.39 2.41 1.70
Zn 4.50 4.24 0.80
S 5.58 5.33 -0.96
Zn 3.94 6.99 -0.83
Zn 2.75 8.92 -1.37
Zn 4.78 10.71 -2.49
S 0.88 2.62 2.22
S 5.39 6.33 0.99
S 1.09 10.35 -1.57

Heated to 2200 K, 1.5 ps at each temperature: Zn5S8 and 4 Zn


Snake of single atoms of H, O and Si, Si4H4O4

Start (Å):
Si 0.08 -0.05 -0.04
H 0.77 1.13 0.08
O 1.90 1.80 0.02
H 2.87 1.06 0.02
Si 3.59 -0.22 0.04
Si 4.39 -1.32 -0.03
H 5.56 -1.82 0.03
H 6.43 -0.78 -0.02
Si 7.15 0.37 0.09
O 8.07 1.38 -0.02
O 9.20 1.65 -0.03
O 10.04 0.60 -0.09

Relaxed: Si4H4O2 and O2
Energy released: 34.5 eV, ±2%


Stick-man of single atoms of Al and O, Al8O10

Start (Å):
O (1.77, -0.10, 0.09); O (-0.95, 1.61, -0.08); Al (-1.86, 0.00, -0.04); O (-0.85, -1.54, 0.08); Al (0.95, -1.44, -0.03); O (-0.05, -3.62, 0.06); Al (0.01, -5.21, -0.05); O (0.01, -7.03, -0.01); Al (-4.05, -2.99, -0.09); O (-2.46, -3.16, 0.00); Al (2.51, -2.15, 0.02); O (4.08, -1.24, -0.08); Al (-2.98, -11.85, 0.06); O (-2.08, -10.28, 0.02); Al (-1.18, -9.10, -0.10); O (1.23, -8.98, 0.11); Al (2.22, -10.38, 0.06); O (2.97, -11.63, -0.05)

Relaxed: Al8O10
Energy released: 2781 kJ/mol, ±2%


Stick-man of single atoms of C, H, N and O, C3H6N4O6

Start (Å):
H 1.12 0.00 0.06
H 0.50 0.98 0.10
H -0.57 0.99 -0.03
H -1.16 0.16 -0.06
H -0.59 -0.97 0.01
H 0.48 -0.98 -0.05
C -0.02 -2.20 0.05
C 0.10 -3.37 0.02
C 0.04 -4.55 0.10
N -2.63 -1.94 0.02
N -1.41 -2.15 -0.09
N 1.67 -1.40 0.08
N 2.53 -0.87 0.11
O -2.01 -7.46 -0.02
O -1.19 -6.56 0.05
O -0.87 -5.84 -0.11
O 0.75 -5.71 -0.03
O 1.39 -6.74 -0.02
O 1.90 -7.47 0.05

Relaxed: C3H2O, 2 H2, 2 N2, 2 O2 and O
Energy released: 1532 kcal/mol, ±2%

Relaxed positions (Å):
H 1.62 1.32 0.43
H 1.01 1.65 0.71
H -1.70 1.10 -0.50
H -2.27 0.63 -0.36
H -0.64 -1.15 1.12
H 0.42 -1.09 -0.40
C -0.01 -1.67 0.41
C 0.22 -2.98 0.54
C 0.84 -3.98 -0.01
N -3.71 -2.98 0.21
N -3.49 -1.94 0.46
N 3.40 -1.18 -0.36
N 4.18 -1.85 0.01
O -1.54 -7.91 0.02
O -1.24 -6.79 0.34
O -1.93 -4.99 -1.32
O 1.31 -5.00 -0.31
O 1.81 -8.02 -0.38
O 1.77 -9.23 -0.39

Heated to 2200 K, 1.5 ps at each temperature: C2H2, CO2 (carbon dioxide), 2 H2 (hydrogen), 2 N2 (nitrogen) and 2 O2 (oxygen)


Tree of single atoms of F and Li, Li7F5

Start (Å):
Li -0.04 0.06 0.12
Li 0.12 1.67 -0.01
F 0.11 3.08 -0.10
Li 0.04 4.67 -0.05
F -0.02 6.45 0.07
F -0.05 7.87 -0.06
F -3.51 3.35 -0.00
Li -1.78 2.94 -0.03
Li 1.71 2.78 -0.04
F 3.47 3.50 0.08
Li -2.19 6.33 -0.01
Li 2.27 6.22 0.06

Relaxed: Li7F5
Energy released: 1794 kJ/mol, ±2%

Heated to 2200 K, 1.5 ps at each temperature: Li4F4 and Li3F